## Computed conformers (gas phase, atoms numbered as in the SMILES, hydrogens last, machine-learned potential, ±0.1 kcal/mol)

### CS[C@@]1(CC(C)=O)C[C@H](CN)c2c(cnn2C)[C@H]1O

conformer: shape | relative energy (kcal/mol)
- 1: C1-S2-C3-C4 -44°; S2-C3-C4-C5 -168°; C3-C4-C5-C6 109°; C8-C9-C10-N11 60°; C9-C10-N11-H33 -74° | 0.00
- 2: C1-S2-C3-C4 -160°; S2-C3-C4-C5 -173°; C3-C4-C5-C6 166°; C8-C9-C10-N11 -65°; C9-C10-N11-H33 60° | 0.66
- 3: C1-S2-C3-C4 33°; S2-C3-C4-C5 167°; C3-C4-C5-C6 -110°; C8-C9-C10-N11 -66°; C9-C10-N11-H33 -64° | 1.35
- 4: C1-S2-C3-C4 -45°; S2-C3-C4-C5 -171°; C3-C4-C5-C6 163°; C8-C9-C10-N11 62°; C9-C10-N11-H33 -170° | 1.43
- 5: C1-S2-C3-C4 31°; S2-C3-C4-C5 161°; C3-C4-C5-C6 77°; C8-C9-C10-N11 -67°; C9-C10-N11-H33 -69° | 1.86

### CS[C@@]1(CC[C@H]2CCCc3nccnc32)Cc2cocc2CN1

- 1: C1-S2-C3-C4 56°; S2-C3-C4-C5 58°; C3-C4-C5-C6 -176°; C4-C5-C6-C7 -64° | 0.00
- 2: C1-S2-C3-C4 -78°; S2-C3-C4-C5 -57°; C3-C4-C5-C6 -73°; C4-C5-C6-C7 -180°; hydrogen bond N23-H···N14 2.24 Å | 0.70
- 3: C1-S2-C3-C4 60°; S2-C3-C4-C5 57°; C3-C4-C5-C6 173°; C4-C5-C6-C7 60° | 1.68
- 4: C1-S2-C3-C4 58°; S2-C3-C4-C5 51°; C3-C4-C5-C6 73°; C4-C5-C6-C7 56° | 2.27
- 5: C1-S2-C3-C4 -75°; S2-C3-C4-C5 -71°; C3-C4-C5-C6 70°; C4-C5-C6-C7 139°; hydrogen bond N23-H···N14 2.11 Å | 2.59

### CS[C@@]1(CCO)C[C@@H](F)N1C(F)F

- 1: C1-S2-C3-C4 170°; S2-C3-C4-C5 56°; C3-C4-C5-O6 64°; C4-C5-O6-H21 -174°; C8-N10-C11-F12 175° | 0.00
- 2: C1-S2-C3-C4 -176°; S2-C3-C4-C5 65°; C3-C4-C5-O6 -80°; C4-C5-O6-H21 65°; C8-N10-C11-F12 -61° | 0.29
- 3: C1-S2-C3-C4 168°; S2-C3-C4-C5 168°; C3-C4-C5-O6 -83°; C4-C5-O6-H21 -174°; C8-N10-C11-F12 -81° | 0.92
- 4: C1-S2-C3-C4 176°; S2-C3-C4-C5 58°; C3-C4-C5-O6 167°; C4-C5-O6-H21 173°; C8-N10-C11-F12 -63° | 1.02
- 5: C1-S2-C3-C4 41°; S2-C3-C4-C5 176°; C3-C4-C5-O6 -76°; C4-C5-O6-H21 -176°; C8-N10-C11-F12 -178° | 2.06

### CS[C@@]1(CCO)C[C@H](F)N1C(F)F

- 1: C1-S2-C3-C4 46°; S2-C3-C4-C5 57°; C3-C4-C5-O6 64°; C4-C5-O6-H21 72°; C8-N10-C11-F12 -56° | 0.00
- 2: C1-S2-C3-C4 -66°; S2-C3-C4-C5 177°; C3-C4-C5-O6 -80°; C4-C5-O6-H21 178°; C8-N10-C11-F12 -173° | 0.58
- 3: C1-S2-C3-C4 54°; S2-C3-C4-C5 55°; C3-C4-C5-O6 -94°; C4-C5-O6-H21 167°; C8-N10-C11-F12 -175° | 0.81
- 4: C1-S2-C3-C4 -54°; S2-C3-C4-C5 -54°; C3-C4-C5-O6 172°; C4-C5-O6-H21 175°; C8-N10-C11-F12 -177° | 1.72
- 5: C1-S2-C3-C4 -55°; S2-C3-C4-C5 -56°; C3-C4-C5-O6 174°; C4-C5-O6-H21 173°; C8-N10-C11-F12 -50° | 2.33

### CS[C@@]1(CCO)C[C@@H]2[C@@H](C1)[C@@H](C(N)=O)[C@@](Cl)(CP(C)C)C[C@H]2F

- 1: C1-S2-C3-C4 56°; S2-C3-C4-C5 55°; C3-C4-C5-O6 -78°; C4-C5-O6-H31 68°; C9-C11-C12-N13 -111°; C7 on C8 equatorial; C10 on C9 equatorial; C12 on C11 axial; Cl16 on C15 axial; C17 on C15 equatorial; F23 on C22 equatorial | 0.00
- 2: C1-S2-C3-C4 -64°; S2-C3-C4-C5 -159°; C3-C4-C5-O6 -56°; C4-C5-O6-H31 109°; C9-C11-C12-N13 -131°; C7 on C8 equatorial; C10 on C9 equatorial; C12 on C11 axial; Cl16 on C15 axial; C17 on C15 equatorial; F23 on C22 equatorial; hydrogen bond O6-H···O14 2.13 Å | 0.76
- 3: C1-S2-C3-C4 -62°; S2-C3-C4-C5 -43°; C3-C4-C5-O6 -50°; C4-C5-O6-H31 80°; C9-C11-C12-N13 -108°; C7 on C8 equatorial; C10 on C9 equatorial; C12 on C11 axial; Cl16 on C15 axial; C17 on C15 equatorial; F23 on C22 equatorial | 1.32
- 4: C1-S2-C3-C4 57°; S2-C3-C4-C5 42°; C3-C4-C5-O6 53°; C4-C5-O6-H31 -77°; C9-C11-C12-N13 -109°; C7 on C8 equatorial; C10 on C9 equatorial; C12 on C11 axial; Cl16 on C15 axial; C17 on C15 equatorial; F23 on C22 equatorial | 1.43
- 5: C1-S2-C3-C4 -72°; S2-C3-C4-C5 180°; C3-C4-C5-O6 -76°; C4-C5-O6-H31 170°; C9-C11-C12-N13 -113°; C7 on C8 equatorial; C10 on C9 equatorial; C12 on C11 axial; Cl16 on C15 axial; C17 on C15 equatorial; F23 on C22 equatorial | 2.43

### CS[C@@]1(CCO)C[C@@H]2[C@@H](C1)[C@H](C(N)=O)[C@](Cl)(CP(C)C)C[C@H]2F

- 1: C1-S2-C3-C4 -63°; S2-C3-C4-C5 -58°; C3-C4-C5-O6 79°; C4-C5-O6-H31 -63°; C9-C11-C12-N13 148°; C7 on C8 equatorial; C10 on C9 equatorial; C12 on C11 equatorial; Cl16 on C15 equatorial; C17 on C15 axial; F23 on C22 equatorial | 0.00
- 2: C1-S2-C3-C4 56°; S2-C3-C4-C5 51°; C3-C4-C5-O6 171°; C4-C5-O6-H31 176°; C9-C11-C12-N13 145°; C7 on C8 equatorial; C10 on C9 equatorial; C12 on C11 equatorial; Cl16 on C15 equatorial; C17 on C15 axial; F23 on C22 equatorial | 1.29
- 3: C1-S2-C3-C4 172°; S2-C3-C4-C5 167°; C3-C4-C5-O6 68°; C4-C5-O6-H31 171°; C9-C11-C12-N13 146°; C7 on C8 equatorial; C10 on C9 equatorial; C12 on C11 equatorial; Cl16 on C15 equatorial; C17 on C15 axial; F23 on C22 equatorial | 1.88
- 4: C1-S2-C3-C4 56°; S2-C3-C4-C5 50°; C3-C4-C5-O6 168°; C4-C5-O6-H31 66°; C9-C11-C12-N13 147°; C7 on C8 equatorial; C10 on C9 equatorial; C12 on C11 equatorial; Cl16 on C15 equatorial; C17 on C15 axial; F23 on C22 equatorial | 2.36
- 5: C1-S2-C3-C4 168°; S2-C3-C4-C5 52°; C3-C4-C5-O6 71°; C4-C5-O6-H31 -173°; C9-C11-C12-N13 149°; C7 on C8 equatorial; C10 on C9 equatorial; C12 on C11 equatorial; Cl16 on C15 equatorial; C17 on C15 axial; F23 on C22 equatorial | 4.12